Electron affinities of radicals (computed, isolated molecules, 298.15 K, machine-learned potential, ±2 kJ/mol)

radical	anion	electron affinity (kJ/mol)
N#C[C]1CC(c2ccccc2)C(=O)O1	N#C[C-]1CC(c2ccccc2)C(=O)O1	184.5
[O]Cc1ccc(C2CC2)cn1	[O-]Cc1ccc(C2CC2)cn1	203.3
N#CC1C[C](c2ccccc2)C(=O)O1	N#CC1C[C-](c2ccccc2)C(=O)O1	245.5
CC#CC1=CC(=O)NC(=O)[N]1	CC#Cc1cc(=O)[nH]c(=O)[n-]1	341.0
CC#CC1=CC(=O)[N]C(=O)N1	CC#Cc1cc(=O)[n-]c(=O)[nH]1	378.4